Computed geometry (isolated molecules, Å, at the energy minimum)

27
C9H14ClFS2
H -2.2163 3.5369 0.3902
H 3.5088 -4.3705 -0.8654
H -2.1849 1.4584 -0.9867
H -1.8205 -1.0185 0.3639
H -2.4551 1.0781 1.3704
C 0.6734 -2.1819 -0.0464
C -1.3384 1.7152 -0.3488
H 1.1107 -0.2152 0.8661
C -1.0726 -0.4921 0.9607
C -0.1622 3.3527 1.0043
H -0.2434 4.2723 1.5782
H 2.6044 -3.2828 -1.9375
F -0.6127 -1.1472 -1.8108
H -1.0600 3.8019 -0.9191
C 2.5526 -3.8798 -1.0306
H 1.7761 -4.6361 -1.1199
C 0.4967 -1.0710 -1.0304
H -1.1307 -0.8968 1.9731
Cl 1.8274 -0.3920 -1.9192
H -0.4263 1.4155 -0.8682
S -0.3537 1.9346 2.1337
H -0.1460 -2.8925 -0.0618
H 0.8205 3.3124 0.5374
C 0.3006 -0.7701 0.4095
C -1.2680 3.2016 -0.0334
C -1.4360 0.9912 0.9903
S 2.2555 -2.8243 0.4003
SMILES: CS[C@H]1[C@H](C[C@@H]2CCCS2)[C@@]1(F)Cl

33
C10H19NO2S
H -1.2032 -0.8518 2.2711
C 0.1095 -1.5431 0.7261
H 2.7617 1.7982 0.2649
C -1.9538 0.3761 -0.0804
O -0.7202 3.6864 -2.6917
H 0.1793 3.6134 -3.0166
H -1.9394 1.0817 0.7575
C 3.1084 0.7700 0.3474
C -0.2190 1.8272 -1.1953
C 1.1554 -1.9725 1.7402
C -1.1346 2.3982 -2.2633
S 2.1068 -0.3252 -0.6774
C -1.2629 -1.5132 1.4031
O 1.5518 -1.2203 2.6123
H -2.7186 0.7274 -0.7740
H 3.0752 0.4403 1.3831
H -0.6305 -0.2265 -1.6595
H 4.1280 0.7072 -0.0258
H 2.3063 -3.5503 2.2678
C -0.5841 0.4086 -0.7649
H -3.2949 -0.9775 0.9270
H 0.8019 1.8224 -1.5865
H 0.6457 0.5015 1.0075
C -2.3212 -1.0070 0.4365
H -2.4101 -1.7007 -0.4051
H 1.4205 -3.7817 0.8141
H -1.1887 1.7070 -3.1119
H -1.5118 -2.5098 1.7715
C 0.4906 -0.1737 0.1621
H -2.1456 2.5364 -1.8861
N 1.5484 -3.2735 1.6685
H -0.2315 2.4881 -0.3238
H 0.0803 -2.2636 -0.0985
SMILES: CS[C@H]1[C@H](CCO)CCC[C@@H]1C(N)=O

21
C6H10ClFO2S
S 1.9037 -0.9734 1.2130
H -1.6366 1.2580 -2.0488
C 0.2362 -0.9962 -1.1679
H 1.6740 1.1957 -0.5292
C 0.6310 0.8914 -0.4391
H -2.3012 2.5513 0.3449
H 0.0225 2.9377 -0.5498
H 0.3782 -2.4532 2.3525
C -1.7409 1.7938 -0.1987
C -0.2507 2.0357 -0.0010
O -2.1319 1.9141 -1.5507
C 0.4934 -0.4710 0.2558
H -0.0340 2.2167 1.0556
H 2.0680 -2.9820 2.4355
H 1.1448 -3.2432 0.9459
C 1.2994 -2.5708 1.7863
Cl 1.4566 -2.0281 -1.9089
F -0.9576 -1.6112 -1.3246
H -0.4255 -0.5656 0.8334
H -2.0357 0.8193 0.2063
O 0.2064 0.2808 -1.7105
SMILES: CS[C@H]1[C@H](CCO)O[C@@]1(F)Cl

21
C6H10ClFO2S
H 1.1570 1.7719 2.9705
C -0.2093 -0.6958 -0.8261
C 0.5570 0.9142 2.6585
C -1.6137 -0.0909 -0.6563
O 0.9419 -0.2559 3.3710
H 0.7109 -0.1420 4.2934
C -0.1074 -0.4687 0.6940
C 0.3824 -0.4781 -3.4561
H 0.0263 -1.3729 1.2813
F -2.6197 -0.8938 -1.0679
Cl -1.9212 1.5073 -1.3568
C 0.7834 0.6433 1.1870
H -0.4967 1.1456 2.8316
H 1.8251 0.3555 1.0298
H 1.0885 -0.1426 -4.2111
O -1.5205 -0.0660 0.7216
H -0.3231 -1.7494 -1.0767
H -0.5870 -0.0222 -3.6435
H 0.3041 -1.5624 -3.4962
H 0.5901 1.5510 0.6136
S 1.0320 0.0521 -1.8615
SMILES: CS[C@H]1[C@@H](CCO)O[C@@]1(F)Cl

32
C9H14F3NO4S
H 2.9246 0.6292 -0.3081
H -0.9395 -2.7840 -1.1827
H 2.8895 -1.1560 -0.2321
H -2.6648 1.0351 2.7935
F 0.5122 4.1380 -2.2944
H -0.6943 -0.2269 -1.8142
H -1.2620 2.2637 0.9582
H -2.5831 -0.7317 2.8721
O -1.2316 -1.0721 0.6714
N 0.0015 -3.6169 0.4779
F 2.0030 3.0386 -1.1922
F 0.3801 3.9680 -0.1477
H 3.8572 -0.3273 -1.4564
H -3.4321 0.0548 1.5352
H 0.8954 1.4147 0.1817
H -2.1160 1.2698 -0.2293
C -0.0132 -1.2135 -0.0297
H -0.4324 0.1942 2.0751
O -0.8110 -4.5229 0.4314
C 2.9304 -0.2903 -0.8889
H 0.8496 -2.7817 -1.2301
C -1.2418 1.3143 0.4235
O -0.0557 2.2302 -1.4699
C -2.5745 0.1250 2.2026
H 0.8204 -1.1401 0.6774
O 0.8644 -3.4819 1.3332
C 0.6957 3.3176 -1.2792
S 1.6155 -0.3027 -2.1241
C -0.0306 -2.6016 -0.6187
C -1.2975 0.1503 1.3993
C 0.1305 -0.1286 -1.1030
C 0.0102 1.2344 -0.4317
SMILES: CS[C@H]1[C@H](C[N+](=O)[O-])O[C@H](C)C[C@@H]1OC(F)(F)F

32
C9H14F3NO4S
C 1.0735 -1.7795 -0.0042
H 1.2128 -3.9140 -0.1604
O 1.2027 -0.8265 1.0499
H 1.3309 2.4444 1.4832
C 1.2742 -3.1440 0.6070
H -3.2881 1.3751 -0.1835
H 1.8283 0.6630 -0.2235
C -2.8011 1.7695 0.7024
F -3.2108 0.6765 -3.1336
O 3.7122 1.3033 1.1455
S -1.5504 0.6291 1.3255
H -1.0717 -1.8925 0.0364
H 2.2489 -3.2014 1.0858
H -3.5332 1.8780 1.4991
H -0.3321 1.8018 -0.3600
H 0.2240 0.0376 -1.9202
H 1.8650 -1.5782 -0.7390
F -1.4535 1.8459 -2.6881
F -1.2731 0.0385 -3.8289
C 1.4635 1.3954 1.7388
C -0.2865 -1.6333 -0.6751
H 0.5057 -3.3320 1.3552
C -0.2981 0.7788 0.0190
O -1.8272 -0.1056 -1.6784
H -0.3567 -2.3051 -1.5307
H 0.9111 1.1460 2.6360
N 2.9155 1.2313 2.0695
O 3.2061 1.0641 3.2403
C 1.0997 0.4995 0.5808
C -0.4942 -0.2064 -1.1327
C -1.9337 0.5972 -2.8082
H -2.3638 2.7434 0.4923
SMILES: CS[C@H]1[C@@H](C[N+](=O)[O-])O[C@@H](C)C[C@H]1OC(F)(F)F